## Computed conformers (isolated molecules, atoms numbered as in the SMILES, hydrogens last, ±0.4 kJ/mol)

### FC(F)(F)[C@H]1CCC[C@H](C(F)(F)F)N1

| conformer | shape | relative energy (kJ/mol) |
| --- | --- | --- |
| 1 | F1-C2-C5-C6 -55°; C8-C9-C10-F11 -61°; C2 on C5 equatorial; C10 on C9 axial | 0.0 |
| 2 | F1-C2-C5-C6 55°; C8-C9-C10-F11 53°; C2 on C5 axial; C10 on C9 equatorial | 10.8 |
| 3 | F1-C2-C5-C6 178°; C8-C9-C10-F11 61° | 17.6 |

### FC(F)(F)[C@H]1CCC[C@@H](C(F)(F)F)N1

| conformer | shape | relative energy (kJ/mol) |
| --- | --- | --- |
| 1 | F1-C2-C5-C6 -176°; C8-C9-C10-F11 -65°; C2 on C5 equatorial; C10 on C9 equatorial | 0.0 |
| 2 | F1-C2-C5-C6 173°; C8-C9-C10-F11 -173°; C2 on C5 equatorial; C10 on C9 equatorial | 5.6 |
| 3 | F1-C2-C5-C6 -61°; C8-C9-C10-F11 175° | 23.0 |

### FC(F)(F)[C@H]1CCC[C@@H](S)N1

| conformer | shape | relative energy (kJ/mol) |
| --- | --- | --- |
| 1 | F1-C2-C5-C6 -56°; C8-C9-S10-H20 64°; C2 on C5 equatorial; S10 on C9 equatorial | 0.0 |
| 2 | F1-C2-C5-C6 -66°; C8-C9-S10-H20 179°; C2 on C5 equatorial; S10 on C9 equatorial | 5.3 |
| 3 | F1-C2-C5-C6 -57°; C8-C9-S10-H20 -86°; C2 on C5 equatorial; S10 on C9 equatorial | 7.1 |
| 4 | F1-C2-C5-C6 52°; C8-C9-S10-H20 -30°; C2 on C5 equatorial; S10 on C9 equatorial | 11.8 |
| 5 | F1-C2-C5-C6 -68°; C8-C9-S10-H20 41°; C2 on C5 equatorial; S10 on C9 equatorial | 11.9 |

### FC(F)(F)[C@H]1CCC[C@@H](c2ccccc2)N1

| conformer | shape | relative energy (kJ/mol) |
| --- | --- | --- |
| 1 | F1-C2-C5-C6 -176°; C8-C9-C10-C11 73°; C2 on C5 equatorial; C10 on C9 equatorial | 0.0 |
| 2 | F1-C2-C5-C6 52°; C8-C9-C10-C11 -126°; C2 on C5 equatorial; C10 on C9 equatorial | 12.3 |
| 3 | F1-C2-C5-C6 -175°; C8-C9-C10-C11 76° | 23.7 |
| 4 | F1-C2-C5-C6 176°; C8-C9-C10-C11 -104° | 27.7 |

### F[C@H]1CCC[C@H](C(F)(F)F)N1

| conformer | shape | relative energy (kJ/mol) |
| --- | --- | --- |
| 1 | C5-C6-C7-F8 -56°; F1 on C2 axial; C7 on C6 equatorial | 0.0 |
| 2 | C5-C6-C7-F8 173°; F1 on C2 axial; C7 on C6 equatorial | 22.4 |

### F[C@H]1CCC[C@@H](C(F)(F)F)N1

| conformer | shape | relative energy (kJ/mol) |
| --- | --- | --- |
| 1 | C5-C6-C7-F8 -68°; F1 on C2 axial; C7 on C6 axial | 0.0 |
| 2 | C5-C6-C7-F8 -65°; F1 on C2 equatorial; C7 on C6 equatorial | 8.5 |
| 3 | C5-C6-C7-F8 -173°; F1 on C2 equatorial; C7 on C6 equatorial | 13.8 |
| 4 | C5-C6-C7-F8 54° | 32.2 |